Bonds broken and formed (calculated, gas phase, 298.15 K, bond dissociation enthalpies in kcal/mol, ±0.5 kcal/mol)

CC(C=[N+]=[N-])CCl + methane, C -> CC(C)CCl + diazomethane, C=[N+]=[N-]: ΔH 2.4 kcal/mol
  broken: C-C in CC(C=[N+]=[N-])CCl 83.5, C-H in methane, C 104.7
  formed: C-C in CC(C)CCl 87.5, C-H in diazomethane, C=[N+]=[N-] 98.3